Calculated reaction energies (isolated molecules, 298.15 K, machine-learned potential, ±0.03 eV):

reaction: reaction enthalpy (eV)
Cc1ccc(Br)cc1 + nitric acid, O[N+](=O)[O-] -> Cc1ccc(Br)c([N+](=O)[O-])c1 + water, O: -1.027
N#CC1CC(F)CO1 + chlorine, ClCl -> N#CC1(Cl)CC(F)CO1 + hydrogen chloride, Cl: -1.211
CNC1CCCNCC1 + chlorine, ClCl -> CNC1CCNCC(Cl)C1 + hydrogen chloride, Cl: -1.429
CSC(NCN)C(=O)O + methane, C -> CSC(C)NCN + formic acid, O=CO: 0.374
CSc1cnon1 + chlorine, ClCl -> CSc1nonc1Cl + hydrogen chloride, Cl: -1.076
Nc1ccc(C(=O)O)s1 + nitric acid, O[N+](=O)[O-] -> Nc1cc([N+](=O)[O-])c(C(=O)O)s1 + water, O: -1.038
CCC(=O)C=O + methylamine, CN -> CCC(C=O)=NC + water, O: -0.020
O=[N+]([O-])OCCCO + chlorine, ClCl -> O=[N+]([O-])OC(Cl)CCO + hydrogen chloride, Cl: -1.295
O=C(O)C(=O)C1CC1 + chlorine, ClCl -> O=C(O)C(=O)C1(Cl)CC1 + hydrogen chloride, Cl: -1.031
C#CC1(S)CC(F)CO1 + hydrogen, [H][H] -> C=CC1(S)CC(F)CO1: -1.966
O=C1CC1 + chlorine, ClCl -> O=C1CC1Cl + hydrogen chloride, Cl: -1.069
OC(CF)CCl -> FC=CCCl + water, O: 0.517